Enthalpies of homolysis of CC(C)(N)CBr, calculated (gas phase, 298.15 K, ±1.8 kJ/mol):

bond: radicals formed | enthalpy of homolysis (kJ/mol)
- C-H: [CH2]C(C)(N)CBr + hydrogen atom, [H] | 427
- N-H: CC(C)([NH])CBr + hydrogen atom, [H] | 426
- C-H: CC(C)(N)[CH]Br + hydrogen atom, [H] | 415
- C-C: C[C](C)N + [CH2]Br | 349
- C-N: C[C](C)CBr + amino radical, [NH2] | 343
- C-C: methyl radical, [CH3] + C[C](N)CBr | 315
- C-Br: [CH2]C(C)(C)N + bromine atom, [Br] | 302